Relaxed molecules, calculated positions (Å). Atoms in the order of the SMILES, hydrogens last

atom x y z
C1 1.149 -3.054 -0.814
C2 0.705 -2.626 0.550
C3 -0.198 -1.688 0.850
C4 -0.976 -0.842 -0.112
C5 -0.619 0.624 -0.015
C6 -1.608 1.597 0.111
C7 -1.286 2.950 0.182
C8 0.046 3.311 0.124
F9 0.369 4.615 0.191
C10 1.058 2.377 0.002
C11 0.714 1.032 -0.064
H12 0.917 -4.106 -0.982
H13 2.230 -2.949 -0.910
H14 0.686 -2.475 -1.609
H15 1.179 -3.141 1.378
H16 -0.389 -1.487 1.900
H17 -2.043 -0.952 0.095
H18 -0.823 -1.185 -1.136
H19 -2.647 1.299 0.155
H20 -2.046 3.710 0.281
H21 2.087 2.703 -0.035
H22 1.495 0.287 -0.144

Bonds of each atom but hydrogen, with their lengths:
C1: C2 1.497, H12 1.090, H13 1.090, H14 1.087
C2: C1 1.497, C3 1.336, H15 1.084
C3: C2 1.336, C4 1.499, H16 1.086
C4: C3 1.499, C5 1.512, H17 1.092, H18 1.091
C5: C4 1.512, C6 1.393, C11 1.395
C6: C5 1.393, C7 1.393, H19 1.082
C7: C6 1.393, C8 1.381, H20 1.079
C8: C7 1.381, F9 1.345, C10 1.383
F9: C8 1.345
C10: C8 1.383, C11 1.390, H21 1.080
C11: C5 1.395, C10 1.390, H22 1.082

Double bond: C2=C3
Aromatic bonds: C5:C6, C5:C11, C6:C7, C7:C8, C8:C10, C10:C11

C2=C3 Z: C1 and C4 on the same side

SMILES: C/C=C\Cc1ccc(F)cc1

---

atom x y z
N1 -2.217 1.799 5.367
C2 -1.856 1.457 4.322
C3 -1.409 1.031 3.026
C4 -0.043 0.983 2.742
C5 0.387 0.573 1.489
C6 -0.540 0.214 0.512
C7 -0.093 -0.294 -0.829
C8 0.095 -1.808 -0.789
O9 0.383 -2.341 -2.069
O10 1.129 0.375 -1.173
P11 1.878 0.109 -2.534
O12 2.796 -1.030 -2.533
O13 0.753 0.057 -3.639
O14 2.546 1.508 -2.764
C15 -1.902 0.269 0.802
C16 -2.342 0.674 2.052
H17 0.670 1.266 3.502
H18 1.441 0.545 1.260
H19 -0.841 -0.049 -1.586
H20 -0.837 -2.256 -0.446
H21 0.882 -2.052 -0.072
H22 1.346 -2.342 -2.181
H23 0.364 -0.828 -3.656
H24 3.430 1.413 -3.128
H25 -2.624 0.002 0.042
H26 -3.398 0.723 2.277

Bonds of each atom but hydrogen, with their lengths:
N1: C2 1.157
C2: N1 1.157, C3 1.436
C3: C2 1.436, C4 1.396, C16 1.395
C4: C3 1.396, C5 1.387, H17 1.080
C5: C4 1.387, C6 1.394, H18 1.079
C6: C5 1.394, C7 1.502, C15 1.394
C7: C6 1.502, C8 1.526, O10 1.435, H19 1.092
C8: C7 1.526, O9 1.416, H20 1.089, H21 1.092
O9: C8 1.416, H22 0.969
O10: C7 1.435, P11 1.576
P11: O10 1.576, O12 1.463, O13 1.578, O14 1.567
O12: P11 1.463
O13: P11 1.578, H23 0.967
O14: P11 1.567, H24 0.961
C15: C6 1.394, C16 1.386, H25 1.082
C16: C3 1.395, C15 1.386, H26 1.081

Double bond: P11=O12
Triple bond: N1#C2
Aromatic bonds: C3:C4, C3:C16, C4:C5, C5:C6, C6:C15, C15:C16

C7 [C@H]: H19, C8, O10 anticlockwise seen from C6

SMILES: N#Cc1ccc([C@H](CO)OP(=O)(O)O)cc1

---

atom x y z
F1 1.532 1.791 -1.512
C2 0.268 1.585 -1.122
F3 -0.152 2.732 -0.571
F4 -0.463 1.376 -2.219
C5 0.151 0.438 -0.180
C6 -0.595 -0.692 -0.363
C7 -0.486 -1.584 0.736
C8 0.338 -1.103 1.714
S9 0.986 0.427 1.316
H10 -1.190 -0.867 -1.243
H11 -0.992 -2.534 0.796
H12 0.601 -1.569 2.648

Bonds of each atom but hydrogen, with their lengths:
F1: C2 1.339
C2: F1 1.339, F3 1.340, F4 1.335, C5 1.489
F3: C2 1.340
F4: C2 1.335
C5: C2 1.489, C6 1.366, S9 1.713
C6: C5 1.366, C7 1.420, H10 1.077
C7: C6 1.420, C8 1.366, H11 1.078
C8: C7 1.366, S9 1.709, H12 1.076
S9: C5 1.713, C8 1.709

Aromatic bonds: C5:C6, C5:S9, C6:C7, C7:C8, C8:S9

SMILES: FC(F)(F)c1cccs1

---

atom x y z
C1 -1.500 0.328 0.126
N2 -0.067 0.106 0.018
C3 0.308 -1.281 -0.253
C4 0.731 1.144 0.188
O5 1.991 1.241 0.148
O6 2.745 0.059 -0.136
H7 -1.906 -0.284 0.931
H8 -1.986 0.045 -0.807
H9 -1.711 1.373 0.333
H10 -0.071 -1.903 0.557
H11 1.388 -1.328 -0.320
H12 -0.167 -1.589 -1.185
H13 0.248 2.090 0.400

Bonds of each atom but hydrogen, with their lengths:
C1: N2 1.454, H7 1.090, H8 1.089, H9 1.086
N2: C1 1.454, C3 1.462, C4 1.320
C3: N2 1.462, H10 1.089, H11 1.083, H12 1.090
C4: N2 1.320, O5 1.264, H13 1.083
O5: C4 1.264, O6 1.430
O6: O5 1.430

Double bond: C4=O5

C4=O5 Z: N2 and O6 on the same side

SMILES: CN(C)/C=[O+]\[O-]